**Bonds broken and formed (computed, isolated molecules, 298.15 K, bond dissociation enthalpies in kJ/mol, ±2 kJ/mol)**

CCCN(C)C(=O)CS(C)(=O)=O + hydrogen bromide (Br) → bromoethane (CCBr) + CN(C)C(=O)CS(C)(=O)=O; broken C-C in CCCN(C)C(=O)CS(C)(=O)=O 347.9, Br-H in hydrogen bromide (Br) 364.7; formed C-Br in bromoethane (CCBr) 296.5, C-H in CN(C)C(=O)CS(C)(=O)=O 390.3; ΔH 712.6 - 686.8 = 25.8 kJ/mol